Geometry of C=CCCC(=O)/N=C\c1ccc(N)cc1, C12H14N2O, calculated (isolated molecules, Å, at the energy minimum)

29
C=CCCC(=O)/N=C\c1ccc(N)cc1
H -2.760 -3.158 -1.740
H 3.524 0.268 0.012
H 3.097 2.271 1.473
C 2.515 2.106 0.565
C -0.964 -2.758 -0.641
C -2.042 -0.264 -0.127
N -4.032 -0.861 -1.364
H 3.013 2.632 -0.251
H 1.061 3.831 -1.009
H -0.287 0.129 0.998
H 1.898 0.393 -0.620
C -0.229 -1.846 0.123
C 0.552 3.498 -0.114
H -0.447 3.874 0.058
N 2.033 -1.605 1.129
H -2.469 0.707 0.088
H -4.353 -1.391 -2.156
C 2.020 -0.241 1.403
C 2.517 0.612 0.254
H 0.609 2.356 1.641
H 1.306 -3.327 0.414
C 1.095 -2.272 0.584
C 1.138 2.667 0.747
O 1.752 0.200 2.499
H -0.545 -3.736 -0.842
C -2.764 -1.177 -0.906
H -4.231 0.121 -1.447
C -2.209 -2.436 -1.152
C -0.799 -0.593 0.381

Rotational constants (GHz): 0.876, 0.391, 0.294